## Reaction energies (calculated, isolated molecules, 298.15 K, ±3 kJ/mol)

reaction: type; ΔH (kJ/mol); ΔG (kJ/mol)
C=CC=C(C=O)CCl + hydrogen, [H][H] → C=CC=C(CO)CCl: hydrogenation of the C=O bond; -57.6; -22.3
C=CC=C(C=O)CCl + chlorine, ClCl → C=CC=C(C=O)C(Cl)Cl + hydrogen chloride, Cl: chlorination of a saturated carbon; -96.0; -93.4
C=CC=C(C=O)CCl + methylamine, CN → C=CC=C(C=NC)CCl + water, O: imine formation with methylamine; -23.8; -18.1
C=CC=C(C=O)CCl + 1,3-butadiene, C=CC=C → C=CC1CC=CCC1(C=O)CCl: Diels-Alder reaction with 1,3-butadiene; -134.4; -72.0
C=CC=C(C=O)CCl + water, O → C=CC=C(CCl)C(O)O: hydration of the carbonyl group; -13.1; 34.7
C=CC=C(C=O)CCl + water, O → CC(O)C=C(C=O)CCl: addition of water to the C=C bond; -30.2; 15.7
C=CC=C(C=O)CCl + bromine, BrBr → O=CC(=CC(Br)CBr)CCl: addition of bromine to the C=C bond; -94.4; -46.2
C=CC=C(C=O)CCl + ethylene, C=C → O=CC1(CCl)C=CCCC1: Diels-Alder reaction with ethylene; -151.0; -91.9